**Enthalpies of homolysis (calculated, gas phase, 298.15 K, some bonds left out, from a machine-learned potential, ±0.5 kcal/mol)**

**C=CCC(=S)OCCC#N**

bond,radicals formed,enthalpy of homolysis (kcal/mol)
C-O,C=CCC([O])=S + [CH2]CC#N,64.9
C-C,allyl radical ([CH2]C=C) + N#CCCO[C]=S,76.0
C-H,C=C[CH]C(=S)OCCC#N + hydrogen atom ([H]),77.8
C-C,[CH2]OC(=S)CC=C + [CH2]C#N,82.2
C-C,vinyl radical ([CH]=C) + [CH2]C(=S)OCCC#N,89.7
C-H,C=CCC(=S)OC[CH]C#N + hydrogen atom ([H]),94.2
C-O,C=CC[C]=S + N#CCC[O],95.1
C-H,C=CCC(=S)O[CH]CC#N + hydrogen atom ([H]),99.8
C-H,C=[C]CC(=S)OCCC#N + hydrogen atom ([H]),108.9
C-H,[CH]=CCC(=S)OCCC#N + hydrogen atom ([H]),111.5
C-C,[CH2]COC(=S)CC=C + [C]#N,120.4

**CC(C)(C)CNC(=O)NCF**

bond,radicals formed,enthalpy of homolysis (kcal/mol)
C-C,tert-butyl radical (C[C](C)C) + [CH2]NC(=O)NCF,82.2
C-C,methyl radical ([CH3]) + C[C](C)CNC(=O)NCF,88.6
C-N,[CH2]C(C)(C)C + [NH]C(=O)NCF,93.7
C-N,CC(C)(C)CN[C]=O + [NH]CF,93.7
C-H,CC(C)(C)[CH]NC(=O)NCF + hydrogen atom ([H]),95.4
C-N,CC(C)(C)C[NH] + O=[C]NCF,95.7
C-N,CC(C)(C)CNC([NH])=O + [CH2]F,96.3
C-H,CC(C)(C)CNC(=O)N[CH]F + hydrogen atom ([H]),99.6
C-H,[CH2]C(C)(C)CNC(=O)NCF + hydrogen atom ([H]),102.4
N-H,CC(C)(C)C[N]C(=O)NCF + hydrogen atom ([H]),103.3
N-H,CC(C)(C)CNC(=O)[N]CF + hydrogen atom ([H]),103.8
C-F,[CH2]NC(=O)NCC(C)(C)C + fluorine atom ([F]),110.5

**CC(=O)c1cocc1C#N**

bond,radicals formed,enthalpy of homolysis (kcal/mol)
C-C,methyl radical ([CH3]) + N#Cc1cocc1[C]=O,86.9
C-H,[CH2]C(=O)c1cocc1C#N + hydrogen atom ([H]),96.0
C-C,acetyl radical (C[C]=O) + N#Cc1[c]coc1,105.6
C-H,CC(=O)c1co[c]c1C#N + hydrogen atom ([H]),121.4
C-H,CC(=O)c1[c]occ1C#N + hydrogen atom ([H]),121.6
C-C,CC(=O)c1[c]coc1 + [C]#N,139.3

**CC1CS1**

bond,radicals formed,enthalpy of homolysis (kcal/mol)
C-C,methyl radical ([CH3]) + [CH]1CS1,92.7
C-H,C[C]1CS1 + hydrogen atom ([H]),100.0
C-H,CC1[CH]S1 + hydrogen atom ([H]),101.1

**CC#CC(C)CC=O**

bond,radicals formed,enthalpy of homolysis (kcal/mol)
C-C,CC#C[CH]C + [CH2]C=O,70.6
C-C,CC#C[CH]CC=O + methyl radical ([CH3]),78.3
C-C,[CH2]C(C)C#CC + formyl radical ([CH]=O),84.7
C-H,CC#C[C](C)CC=O + hydrogen atom ([H]),86.7
C-H,CC#CC(C)C[C]=O + hydrogen atom ([H]),89.2
C-H,[CH2]C#CC(C)CC=O + hydrogen atom ([H]),91.0
C-H,CC#CC(C)[CH]C=O + hydrogen atom ([H]),91.6
C-H,[CH2]C(C#CC)CC=O + hydrogen atom ([H]),102.6
C-C,[C]#CC + C[CH]CC=O,122.5
C-C,methyl radical ([CH3]) + [C]#CC(C)CC=O,125.3

**C=CCCN(C)C(=O)COC(F)(F)F**

bond,radicals formed,enthalpy of homolysis (kcal/mol)
C-C,allyl radical ([CH2]C=C) + [CH2]N(C)C(=O)COC(F)(F)F,68.7
C-C,C=CCCN(C)[C]=O + [CH2]OC(F)(F)F,82.8
C-H,C=C[CH]CN(C)C(=O)COC(F)(F)F + hydrogen atom ([H]),86.5
C-N,C=CCC[N]C(=O)COC(F)(F)F + methyl radical ([CH3]),90.0
C-N,[CH2]CC=C + C[N]C(=O)COC(F)(F)F,91.2
C-O,[CH2]C(=O)N(C)CCC=C + [O]C(F)(F)F,91.7
C-N,C=CCC[N]C + O=[C]COC(F)(F)F,92.1
C-H,[CH2]N(CCC=C)C(=O)COC(F)(F)F + hydrogen atom ([H]),93.4
C-H,C=CC[CH]N(C)C(=O)COC(F)(F)F + hydrogen atom ([H]),95.0
C-H,C=CCCN(C)C(=O)[CH]OC(F)(F)F + hydrogen atom ([H]),95.1
C-C,vinyl radical ([CH]=C) + [CH2]CN(C)C(=O)COC(F)(F)F,101.3
C-O,C=CCCN(C)C(=O)C[O] + F[C](F)F,103.1
C-H,C=[C]CCN(C)C(=O)COC(F)(F)F + hydrogen atom ([H]),107.5
C-H,[CH]=CCCN(C)C(=O)COC(F)(F)F + hydrogen atom ([H]),111.5
C-F,C=CCCN(C)C(=O)CO[C](F)F + fluorine atom ([F]),128.1

**O=C1CC1CO**

bond,radicals formed,enthalpy of homolysis (kcal/mol)
C-O,[CH2]C1CC1=O + hydroxyl radical ([OH]),91.0
C-H,O=C1CC1[CH]O + hydrogen atom ([H]),94.0
C-H,O=C1C[C]1CO + hydrogen atom ([H]),98.4
O-H,[O]CC1CC1=O + hydrogen atom ([H]),105.8

**O=CCC(=O)OCCO**

bond,radicals formed,enthalpy of homolysis (kcal/mol)
C-C,formyl radical ([CH]=O) + [CH2]C(=O)OCCO,79.4
C-C,[CH2]C=O + O=[C]OCCO,86.3
C-C,[CH2]OC(=O)CC=O + [CH2]O,89.3
C-H,O=[C]CC(=O)OCCO + hydrogen atom ([H]),90.5
C-H,O=C[CH]C(=O)OCCO + hydrogen atom ([H]),93.2
C-O,[O]C(=O)CC=O + [CH2]CO,93.7
C-H,O=CCC(=O)OC[CH]O + hydrogen atom ([H]),93.9
C-O,[CH2]COC(=O)CC=O + hydroxyl radical ([OH]),97.3
C-H,O=CCC(=O)O[CH]CO + hydrogen atom ([H]),101.5
C-O,O=[C]CC=O + [O]CCO,101.9
O-H,[O]CCOC(=O)CC=O + hydrogen atom ([H]),108.3